# Calculated geometry and vibrations (gas phase, Å, at the energy minimum)

## CO[C@@H]1CSC[C@@H]2[C@H]1C[C@@H]2F, C8H13FOS

Frequencies (harmonic, cm-1): 57, 94, 130, 179, 192, 231, 244, 323, 344, 370, 392, 434, 525, 552, 635, 673, 733, 770, 796, 827, 886, 910, 940, 949, 991, 1011, 1064, 1112, 1120, 1136, 1138, 1169, 1176, 1185, 1215, 1229, 1246, 1261, 1266, 1270, 1302, 1311, 1352, 1379, 1385, 1387, 1415, 1462, 1475, 1480, 1501, 1504, 1524, 2942, 2996, 3043, 3061, 3062, 3076, 3081, 3089, 3105, 3118, 3125, 3136, 3141
Zero-point energy: 534 kJ/mol
Entropy at 298.15 K (vibrations below 60 cm^-1 counted as 60): 422.2 J/(mol K)
Rotational constants (GHz): 1.649, 0.704, 0.561

24
CO[C@@H]1CSC[C@@H]2[C@H]1C[C@@H]2F
C -0.1996 1.4934 -2.8843
O -0.1663 0.3588 -2.0492
C -0.5662 0.6073 -0.7153
C 0.3168 1.6329 -0.0107
S 2.0210 1.0805 0.1805
C 1.6166 -0.2989 1.2721
C 0.7260 -1.3302 0.5939
C -0.5718 -0.7468 -0.0372
C -1.2820 -0.9598 1.3194
C -0.2152 -2.0185 1.5997
F 0.2285 -2.1315 2.9019
H -0.1289 1.1343 -3.9072
H -1.1377 2.0453 -2.7634
H 0.6377 2.1682 -2.6932
H -1.5938 1.0044 -0.7209
H -0.0973 1.8544 0.9755
H 0.3383 2.5683 -0.5658
H 2.5549 -0.7544 1.5813
H 1.1476 0.1089 2.1674
H 1.3190 -1.9731 -0.0521
H -0.9589 -1.4601 -0.7644
H -1.1463 -0.1093 1.9863
H -2.3253 -1.2635 1.3183
H -0.5172 -3.0106 1.2676

## CO[C@@H]1CSC[C@@H]2[C@H]1C[C@H]2F, C8H13FOS

Frequencies (harmonic, cm-1): 88, 97, 124, 164, 196, 241, 251, 292, 325, 356, 388, 451, 495, 566, 658, 666, 723, 744, 813, 831, 855, 944, 947, 979, 1007, 1028, 1044, 1081, 1106, 1125, 1140, 1163, 1170, 1184, 1209, 1226, 1244, 1258, 1271, 1288, 1294, 1310, 1350, 1351, 1385, 1399, 1419, 1474, 1478, 1484, 1494, 1500, 1525, 2952, 2999, 3057, 3060, 3068, 3072, 3075, 3094, 3102, 3108, 3116, 3136, 3140
Zero-point energy: 533 kJ/mol
Entropy at 298.15 K (vibrations below 60 cm^-1 counted as 60): 420.0 J/(mol K)
Rotational constants (GHz): 1.622, 0.745, 0.620

24
CO[C@@H]1CSC[C@@H]2[C@H]1C[C@H]2F
C -1.4119 2.5339 -0.9452
O -0.8361 1.7295 0.0619
C 0.2415 0.9353 -0.3916
C -0.1543 -0.0270 -1.5069
S -1.5559 -1.1049 -1.0986
C -1.4322 -1.1954 0.7144
C -0.0198 -1.0484 1.2365
C 0.7769 0.2248 0.8360
C 2.0208 -0.6713 0.6099
C 1.1099 -1.9028 0.6475
F 1.5464 -2.9353 1.4560
H -2.0564 3.2518 -0.4466
H -2.0117 1.9411 -1.6392
H -0.6406 3.0743 -1.5033
H 1.0282 1.5918 -0.7940
H -0.4486 0.5210 -2.4002
H 0.7175 -0.6259 -1.7730
H -1.8413 -2.1690 0.9822
H -2.0597 -0.4183 1.1461
H -0.0139 -1.1671 2.3208
H 0.8779 0.9669 1.6244
H 2.6758 -0.6654 1.4784
H 2.6123 -0.5097 -0.2894
H 0.8751 -2.3299 -0.3262

## CO[C@@H]1CSC[C@@H]2C[C@@H](C(F)F)CN[C@H]21, C10H17F2NOS

Frequencies (harmonic, cm-1): 48, 58, 77, 84, 132, 160, 174, 197, 242, 262, 277, 308, 309, 327, 364, 410, 422, 464, 488, 503, 544, 558, 628, 761, 787, 800, 802, 836, 842, 860, 930, 967, 989, 1008, 1036, 1044, 1062, 1079, 1102, 1117, 1136, 1147, 1152, 1170, 1181, 1186, 1192, 1217, 1234, 1244, 1261, 1272, 1289, 1300, 1320, 1340, 1344, 1368, 1382, 1390, 1392, 1413, 1419, 1425, 1441, 1465, 1473, 1482, 1490, 1494, 1504, 1509, 1517, 2879, 2931, 3008, 3015, 3016, 3026, 3041, 3049, 3056, 3069, 3072, 3077, 3096, 3102, 3114, 3141, 3542
Zero-point energy: 714 kJ/mol
Entropy at 298.15 K (vibrations below 60 cm^-1 counted as 60): 503.3 J/(mol K)
Rotational constants (GHz): 0.816, 0.354, 0.284

32
CO[C@@H]1CSC[C@@H]2C[C@@H](C(F)F)CN[C@H]21
C -3.2970 -0.9180 1.8147
O -2.1631 -0.0947 1.6378
C -1.0183 -0.8087 1.1901
C -0.3017 -1.4447 2.3722
S 1.1430 -2.3930 1.8597
C 1.9863 -1.0613 0.9824
C 1.1271 -0.4372 -0.1071
C 1.9347 0.6255 -0.8551
C 1.1130 1.4279 -1.8673
C 0.9565 0.6923 -3.1802
F 0.3168 -0.4973 -3.0572
F 0.2260 1.4442 -4.0512
C -0.2016 1.8917 -1.2468
N -0.9028 0.7851 -0.6207
C -0.1394 0.1974 0.4662
H -3.5783 -1.3986 0.8743
H -3.1281 -1.6901 2.5691
H -4.1068 -0.2758 2.1483
H -1.3220 -1.5829 0.4762
H -0.0103 -0.6688 3.0820
H -0.9560 -2.1470 2.8866
H 2.3047 -0.3022 1.7018
H 2.8834 -1.5075 0.5523
H 0.8161 -1.2183 -0.8025
H 2.7942 0.1604 -1.3456
H 2.3380 1.3283 -0.1197
H 1.6827 2.3218 -2.1363
H 1.9216 0.4946 -3.6501
H 0.0461 2.6834 -0.5216
H -0.8412 2.3303 -2.0107
H -1.7886 1.1010 -0.2490
H 0.1651 0.9622 1.2074

## CO[C@@H]1CSC[C@H]2C[C@@H](C(F)F)CN[C@H]21, C10H17F2NOS

Frequencies (harmonic, cm-1): 46, 63, 75, 80, 145, 163, 168, 195, 214, 257, 296, 310, 330, 345, 397, 432, 442, 444, 473, 493, 548, 592, 620, 658, 723, 791, 804, 822, 864, 909, 920, 956, 992, 1009, 1037, 1047, 1083, 1096, 1103, 1111, 1132, 1145, 1152, 1166, 1181, 1187, 1198, 1215, 1226, 1245, 1250, 1265, 1286, 1299, 1311, 1328, 1341, 1364, 1370, 1379, 1393, 1409, 1413, 1420, 1449, 1466, 1474, 1482, 1503, 1504, 1508, 1517, 1520, 2928, 3002, 3008, 3018, 3026, 3032, 3040, 3044, 3055, 3064, 3076, 3088, 3100, 3104, 3112, 3141, 3544
Zero-point energy: 715 kJ/mol
Entropy at 298.15 K (vibrations below 60 cm^-1 counted as 60): 502.7 J/(mol K)
Rotational constants (GHz): 0.767, 0.353, 0.281

32
CO[C@@H]1CSC[C@H]2C[C@@H](C(F)F)CN[C@H]21
C -3.1845 -1.5447 -0.1841
O -2.4476 -0.6410 0.6112
C -1.0485 -0.8801 0.5884
C -0.6768 -2.0277 1.5169
S 1.0884 -2.3807 1.4416
C 1.6416 -0.7442 1.9698
C 1.1299 0.3911 1.0905
C 1.7464 0.3735 -0.3054
C 1.2169 1.5317 -1.1472
C 1.7491 1.4429 -2.5518
F 3.1083 1.5106 -2.5507
F 1.3055 2.4911 -3.2997
C -0.3060 1.5266 -1.1549
N -0.7959 1.5798 0.2156
C -0.4005 0.4370 1.0304
H -3.0971 -2.5735 0.1726
H -2.8550 -1.5049 -1.2265
H -4.2261 -1.2428 -0.1265
H -0.7432 -1.1431 -0.4311
H -0.9664 -1.7828 2.5410
H -1.1865 -2.9461 1.2293
H 2.7314 -0.7737 1.9566
H 1.3239 -0.5941 3.0034
H 1.4316 1.3284 1.5691
H 2.8326 0.4362 -0.2250
H 1.5197 -0.5763 -0.7986
H 1.5600 2.4809 -0.7285
H 1.4638 0.5245 -3.0680
H -0.6550 0.6396 -1.7089
H -0.6783 2.4025 -1.6825
H -1.8056 1.6322 0.2116
H -0.7764 0.6271 2.0411

## CO[C@@H]1CSCC[C@@]1(Cl)NC(=O)c1cn[nH]c1, C10H14ClN3O2S

Frequencies (harmonic, cm-1): 25, 37, 52, 75, 79, 106, 134, 168, 189, 200, 209, 231, 265, 306, 313, 331, 374, 413, 424, 443, 495, 538, 567, 584, 625, 639, 668, 693, 697, 770, 790, 800, 852, 856, 876, 880, 944, 949, 997, 1004, 1039, 1046, 1050, 1088, 1131, 1152, 1158, 1167, 1178, 1186, 1218, 1228, 1233, 1260, 1276, 1278, 1336, 1352, 1368, 1380, 1388, 1396, 1438, 1467, 1475, 1482, 1487, 1504, 1504, 1520, 1535, 1610, 1751, 2993, 3011, 3052, 3069, 3073, 3081, 3124, 3132, 3142, 3146, 3241, 3283, 3580, 3680
Zero-point energy: 645 kJ/mol
Entropy at 298.15 K (vibrations below 60 cm^-1 counted as 60): 546.8 J/(mol K)
Rotational constants (GHz): 0.743, 0.221, 0.193

31
CO[C@@H]1CSCC[C@@]1(Cl)NC(=O)c1cn[nH]c1
C 0.2001 -3.3044 0.4683
O -0.4810 -2.0777 0.2882
C -0.2563 -1.1512 1.3340
C -1.0173 -1.5083 2.5987
S -0.5852 -0.3987 3.9528
C -1.0029 1.1536 3.1305
C -0.2865 1.3357 1.8035
C -0.6020 0.2420 0.7863
Cl -2.3963 0.2966 0.4255
N 0.1290 0.3815 -0.4338
C 0.1609 1.5170 -1.2105
O -0.2255 2.6092 -0.8401
C 0.7411 1.3122 -2.5495
C 1.2679 0.1634 -3.1839
N 1.6803 0.4274 -4.4155
N 1.4211 1.7403 -4.5743
C 0.8630 2.3105 -3.4939
H 1.2683 -3.1379 0.6327
H -0.2035 -3.8738 1.3068
H 0.0593 -3.8770 -0.4434
H 0.8164 -1.1184 1.5663
H -2.0890 -1.4982 2.4091
H -0.7306 -2.5037 2.9332
H -2.0820 1.2150 2.9998
H -0.7009 1.9409 3.8191
H 0.7943 1.3215 1.9609
H -0.5512 2.2920 1.3613
H 0.1988 -0.4946 -0.9299
H 1.3704 -0.8395 -2.8035
H 1.6500 2.1756 -5.4484
H 0.5893 3.3490 -3.4503

## CO[C@@H]1CSCC[C@@H]1/N=C\[C@@H]1N[C@@H]2CCN[C@]23CNCC[C@H]13, C16H28N4OS

Frequencies (harmonic, cm-1): 24, 32, 36, 44, 75, 96, 132, 137, 149, 170, 172, 198, 219, 240, 273, 285, 299, 308, 310, 340, 367, 384, 410, 422, 447, 475, 484, 532, 542, 591, 600, 611, 639, 642, 671, 684, 702, 736, 743, 810, 816, 827, 831, 850, 851, 869, 882, 903, 918, 923, 945, 957, 959, 988, 1014, 1016, 1021, 1033, 1039, 1064, 1069, 1077, 1088, 1092, 1107, 1124, 1154, 1156, 1168, 1177, 1182, 1184, 1192, 1203, 1216, 1227, 1231, 1246, 1250, 1252, 1258, 1269, 1275, 1293, 1314, 1315, 1329, 1331, 1340, 1341, 1350, 1360, 1369, 1374, 1379, 1397, 1402, 1403, 1409, 1417, 1423, 1430, 1463, 1472, 1473, 1478, 1483, 1484, 1487, 1494, 1502, 1503, 1512, 1518, 1532, 1703, 2952, 2984, 2996, 3006, 3018, 3023, 3029, 3036, 3039, 3040, 3046, 3046, 3056, 3056, 3063, 3070, 3074, 3083, 3088, 3096, 3103, 3110, 3117, 3126, 3139, 3488, 3490, 3519
Zero-point energy: 1166 kJ/mol
Entropy at 298.15 K (vibrations below 60 cm^-1 counted as 60): 612.4 J/(mol K)
Rotational constants (GHz): 0.565, 0.133, 0.122

50
CO[C@@H]1CSCC[C@@H]1/N=C\[C@@H]1N[C@@H]2CCN[C@]23CNCC[C@H]13
C -2.9320 4.6029 -0.1748
O -1.7361 3.9579 -0.5406
C -1.2350 3.0974 0.4482
C -0.7110 3.8378 1.6807
S 0.5670 5.0460 1.2807
C 1.6833 3.9401 0.3868
C 0.9946 3.1603 -0.7246
C -0.1158 2.2661 -0.1752
N -0.6623 1.4516 -1.2495
C -0.1930 0.2868 -1.4405
C 0.8833 -0.4310 -0.6701
N 1.6293 -1.3578 -1.5630
C 1.9199 -2.4645 -0.6699
C 2.3241 -3.8679 -1.0617
C 1.9996 -4.6178 0.2640
N 1.1765 -3.6828 1.0983
C 0.6651 -2.6939 0.1563
C -0.5234 -3.2323 -0.6631
N -1.8129 -3.0978 0.0026
C -2.1069 -1.6959 0.2777
C -1.0334 -1.0041 1.1132
C 0.3843 -1.2600 0.6062
H -3.6863 3.8774 0.1474
H -3.2927 5.1226 -1.0574
H -2.7777 5.3344 0.6226
H -2.0332 2.4136 0.7754
H -1.5080 4.3916 2.1739
H -0.3271 3.1102 2.3992
H 2.4658 4.5804 -0.0176
H 2.1489 3.2555 1.0999
H 0.5668 3.8368 -1.4626
H 1.7317 2.5303 -1.2286
H 0.3015 1.6548 0.6356
H -0.6254 -0.2722 -2.2737
H 1.5998 0.3047 -0.3069
H 1.0171 -1.6695 -2.3097
H 2.6694 -2.1001 0.0416
H 3.3705 -3.9647 -1.3395
H 1.7162 -4.2420 -1.8859
H 2.9110 -4.8618 0.8066
H 1.4757 -5.5534 0.0589
H 0.4385 -4.1886 1.5714
H -0.6113 -2.7030 -1.6163
H -0.3641 -4.2852 -0.8984
H -1.8132 -3.6248 0.8690
H -2.2208 -1.1956 -0.6859
H -3.0717 -1.6344 0.7806
H -1.2401 0.0671 1.1714
H -1.0930 -1.3896 2.1355
H 1.0861 -1.0357 1.4120